Calculated conformers of c1ccc(CCCc2nnon2)cc1 (isolated molecules, atoms numbered as in the SMILES, hydrogens last, from a machine-learned potential, ±0.4 kJ/mol)

| conformer | shape | relative energy (kJ/mol) |
| --- | --- | --- |
| 1 | C3-C4-C5-C6 -73°; C4-C5-C6-C7 -63°; C5-C6-C7-C8 -66°; C6-C7-C8-N9 -67° | 0.0 |
| 2 | C3-C4-C5-C6 -78°; C4-C5-C6-C7 -65°; C5-C6-C7-C8 -68°; C6-C7-C8-N9 84° | 2.0 |
| 3 | C3-C4-C5-C6 -107°; C4-C5-C6-C7 74°; C5-C6-C7-C8 -66°; C6-C7-C8-N9 -51° | 2.9 |
| 4 | C3-C4-C5-C6 -73°; C4-C5-C6-C7 -63°; C5-C6-C7-C8 177°; C6-C7-C8-N9 -70° | 3.0 |
| 5 | C3-C4-C5-C6 -91°; C4-C5-C6-C7 180°; C5-C6-C7-C8 64°; C6-C7-C8-N9 61° | 3.5 |